Conformers, calculated (isolated molecules, atoms numbered as in the SMILES, hydrogens last, machine-learned potential, ±0.1 kcal/mol):

COC(=O)C[P@](C)C1CCCCCC1

conformer: shape | energy above the lowest (kcal/mol)
- 1: C1-O2-C3-O4 -1°; O2-C3-C5-P6 -95°; C3-C5-P6-C7 51°; C5-P6-C8-C9 163° | 0.00
- 2: C1-O2-C3-O4 -2°; O2-C3-C5-P6 -96°; C3-C5-P6-C7 -79°; C5-P6-C8-C9 168° | 2.30
- 3: C1-O2-C3-O4 -1°; O2-C3-C5-P6 -81°; C3-C5-P6-C7 61°; C5-P6-C8-C9 76° | 2.41
- 4: C1-O2-C3-O4 0°; O2-C3-C5-P6 -78°; C3-C5-P6-C7 -176°; C5-P6-C8-C9 168° | 2.56
- 5: C1-O2-C3-O4 1°; O2-C3-C5-P6 68°; C3-C5-P6-C7 174°; C5-P6-C8-C9 152° | 2.61

CN(/C=C\c1ccc([N+](=O)[O-])cc1)CCCO

- 1: C1-N2-C3-C4 52°; C3-C4-C5-C6 28°; C7-C8-N9-O10 180°; C1-N2-C14-C15 -68°; N2-C14-C15-C16 -61° | 0.00
- 2: C1-N2-C3-C4 174°; C3-C4-C5-C6 -141°; C7-C8-N9-O10 178°; C1-N2-C14-C15 -91°; N2-C14-C15-C16 -175° | 0.60
- 3: C1-N2-C3-C4 -19°; C3-C4-C5-C6 -38°; C7-C8-N9-O10 180°; C1-N2-C14-C15 80°; N2-C14-C15-C16 180° | 0.75
- 4: C1-N2-C3-C4 -60°; C3-C4-C5-C6 -19°; C7-C8-N9-O10 -179°; C1-N2-C14-C15 162°; N2-C14-C15-C16 -60° | 1.25
- 5: C1-N2-C3-C4 173°; C3-C4-C5-C6 -141°; C7-C8-N9-O10 0°; C1-N2-C14-C15 -87°; N2-C14-C15-C16 -176° | 1.95

O/N=C\OB(O)c1cccc2c(Cl)ccnc12

- 1: H18-O1-N2-C3 -180°; N2-C3-O4-B5 -180°; C3-O4-B5-O6 0°; O4-B5-O6-H20 -180°; O4-B5-C7-C8 0°; hydrogen bond O6-H···N16 1.84 Å | 0.00
- 2: H18-O1-N2-C3 177°; N2-C3-O4-B5 -67°; C3-O4-B5-O6 -16°; O4-B5-O6-H20 -178°; O4-B5-C7-C8 -3°; hydrogen bond O6-H···N16 1.85 Å | 2.31
- 3: H18-O1-N2-C3 179°; N2-C3-O4-B5 -170°; C3-O4-B5-O6 -174°; O4-B5-O6-H20 -1°; O4-B5-C7-C8 -125° | 8.77
- 4: H18-O1-N2-C3 179°; N2-C3-O4-B5 -65°; C3-O4-B5-O6 169°; O4-B5-O6-H20 175°; O4-B5-C7-C8 126° | 9.74

NC(=O)C[C@H](S)C=O

- 1: H9-N1-C2-O3 -10°; N1-C2-C4-C5 -148°; C2-C4-C5-S6 -171°; C4-C5-S6-H14 -63°; C4-C5-C7-O8 11° | 0.00
- 2: H9-N1-C2-O3 8°; N1-C2-C4-C5 167°; C2-C4-C5-S6 70°; C4-C5-S6-H14 -61°; C4-C5-C7-O8 -17° | 0.81
- 3: H9-N1-C2-O3 0°; N1-C2-C4-C5 147°; C2-C4-C5-S6 -69°; C4-C5-S6-H14 -69°; C4-C5-C7-O8 8° | 0.89
- 4: H9-N1-C2-O3 159°; N1-C2-C4-C5 99°; C2-C4-C5-S6 59°; C4-C5-S6-H14 -38°; C4-C5-C7-O8 -7°; hydrogen bond N1-H···O8 2.22 Å | 0.96

15
NC(=O)C[C@H](S)C=O conformer 1, 0.00 kcal/mol
N -0.37 -1.38 2.03
C 0.01 -0.21 1.45
O 0.84 0.53 1.94
C -0.75 0.17 0.19
C 0.17 0.94 -0.74
S -0.68 1.68 -2.16
C 1.29 0.09 -1.28
O 1.32 -1.11 -1.15
H 0.18 -1.69 2.81
H -0.86 -2.07 1.49
H -1.59 0.80 0.48
H -1.14 -0.71 -0.31
H 0.61 1.79 -0.21
H -1.08 0.53 -2.71
H 2.06 0.63 -1.84

15
NC(=O)C[C@H](S)C=O conformer 2, 0.81 kcal/mol
N 0.25 0.57 2.35
C 0.30 -0.08 1.16
O 1.14 -0.93 0.92
C -0.81 0.28 0.19
C -0.53 -0.21 -1.22
S -0.64 -2.01 -1.44
C 0.77 0.35 -1.76
O 1.31 1.31 -1.28
H 1.00 0.41 2.99
H -0.32 1.38 2.47
H -0.91 1.37 0.18
H -1.74 -0.14 0.56
H -1.32 0.16 -1.89
H 0.34 -2.29 -0.57
H 1.17 -0.16 -2.65

15
NC(=O)C[C@H](S)C=O conformer 3, 0.89 kcal/mol
N -0.71 1.32 -2.13
C -0.76 1.14 -0.78
O -1.08 2.03 -0.02
C -0.43 -0.26 -0.30
C 0.25 -0.21 1.05
S 1.94 0.49 0.98
C 0.35 -1.55 1.72
O 0.06 -2.59 1.18
H -0.95 2.22 -2.50
H -0.42 0.59 -2.75
H -1.37 -0.80 -0.20
H 0.17 -0.81 -1.02
H -0.28 0.49 1.70
H 2.48 -0.54 0.32
H 0.75 -1.53 2.75

15
NC(=O)C[C@H](S)C=O conformer 4, 0.96 kcal/mol
N -0.91 1.89 0.27
C -0.29 0.92 1.00
O 0.50 1.17 1.89
C -0.67 -0.51 0.65
C 0.34 -1.20 -0.26
S 2.04 -1.30 0.39
C 0.37 -0.63 -1.66
O -0.41 0.20 -2.07
H -1.28 1.64 -0.63
H -0.57 2.82 0.40
H -0.72 -1.06 1.59
H -1.64 -0.54 0.17
H 0.05 -2.25 -0.37
H 2.04 -0.10 0.97
H 1.16 -1.04 -2.31

NCSC(=O)CF

- 1: H8-N1-C2-S3 57°; N1-C2-S3-C4 70°; C2-S3-C4-O5 0°; S3-C4-C6-F7 0° | 0.00
- 2: H8-N1-C2-S3 -57°; N1-C2-S3-C4 -71°; C2-S3-C4-O5 2°; S3-C4-C6-F7 -173° | 1.72
- 3: H8-N1-C2-S3 -60°; N1-C2-S3-C4 172°; C2-S3-C4-O5 1°; S3-C4-C6-F7 0° | 2.53
- 4: H8-N1-C2-S3 79°; N1-C2-S3-C4 -73°; C2-S3-C4-O5 2°; S3-C4-C6-F7 1° | 2.58
- 5: H8-N1-C2-S3 61°; N1-C2-S3-C4 180°; C2-S3-C4-O5 0°; S3-C4-C6-F7 -180° | 4.55

13
NCSC(=O)CF conformer 1, 0.00 kcal/mol
N -0.24 -1.61 1.69
C -1.24 -0.83 1.04
S -0.75 0.86 0.49
C 0.32 0.36 -0.80
O 0.55 -0.79 -1.10
C 0.99 1.48 -1.57
F 0.63 2.72 -1.10
H 0.14 -1.14 2.50
H 0.51 -1.81 1.05
H -1.60 -1.34 0.16
H -2.08 -0.64 1.71
H 0.71 1.40 -2.62
H 2.07 1.36 -1.48

13
NCSC(=O)CF conformer 2, 1.72 kcal/mol
N 1.85 -1.12 0.97
C 1.51 0.26 1.00
S -0.29 0.68 1.00
C -0.64 0.20 -0.67
O 0.18 -0.27 -1.42
C -2.08 0.46 -1.06
F -2.34 -0.06 -2.30
H 1.45 -1.63 1.74
H 1.54 -1.55 0.11
H 1.89 0.74 1.90
H 1.93 0.76 0.13
H -2.75 0.00 -0.33
H -2.25 1.54 -1.08

13
NCSC(=O)CF conformer 3, 2.53 kcal/mol
N 0.12 -0.37 2.82
C 0.35 -0.65 1.43
S -0.59 0.49 0.32
C 0.13 -0.02 -1.20
O 0.97 -0.89 -1.31
C -0.37 0.71 -2.43
F -1.31 1.66 -2.12
H 0.40 0.57 3.07
H -0.84 -0.50 3.08
H 1.40 -0.53 1.18
H 0.05 -1.66 1.19
H 0.48 1.20 -2.91
H -0.80 -0.02 -3.11

13
NCSC(=O)CF conformer 4, 2.58 kcal/mol
N -0.11 0.04 2.25
C 0.82 -0.66 1.39
S 1.23 0.31 -0.09
C -0.30 0.09 -0.91
O -1.25 -0.52 -0.46
C -0.41 0.75 -2.27
F 0.76 1.38 -2.63
H -1.04 -0.05 1.88
H -0.10 -0.37 3.17
H 1.77 -0.79 1.90
H 0.48 -1.63 1.03
H -0.64 -0.02 -3.01
H -1.22 1.48 -2.25

C=CO[C@H](/C=C\[SiH3])c1ccccc1

- 1: C1-C2-O3-C4 -5°; C2-O3-C4-C5 -165°; O3-C4-C5-C6 -8°; O3-C4-C8-C9 -146° | 0.00
- 2: C1-C2-O3-C4 -3°; C2-O3-C4-C5 -166°; O3-C4-C5-C6 129°; O3-C4-C8-C9 -150° | 1.09
- 3: C1-C2-O3-C4 -3°; C2-O3-C4-C5 -165°; O3-C4-C5-C6 126°; O3-C4-C8-C9 33° | 1.28
- 4: C1-C2-O3-C4 -1°; C2-O3-C4-C5 -75°; O3-C4-C5-C6 146°; O3-C4-C8-C9 -142° | 1.41
- 5: C1-C2-O3-C4 8°; C2-O3-C4-C5 -83°; O3-C4-C5-C6 -22°; O3-C4-C8-C9 -161° | 1.67